Enthalpies of isomers, calculated (isolated molecules, 298.15 K, from a machine-learned potential, ±1.2 kJ/mol):

C13H21F3O:

isomer                                           relative enthalpy (kJ/mol)
CC(=O)[C@@H]1CC[C@@H](C(F)(F)F)C[C@H]1C(C)(C)C   0.0
CC(=O)[C@@H]1CC[C@H](C(F)(F)F)C[C@@H]1C(C)(C)C   2.8
CC(=O)[C@@H]1CC[C@H](C(F)(F)F)C[C@H]1C(C)(C)C    9.6
CC(=O)[C@@H]1CC[C@@H](C(F)(F)F)C[C@@H]1C(C)(C)C  10.1

C16H26N4O:

isomer                                              relative enthalpy (kJ/mol)
NN[C@@]1(NC[C@@H]2CCc3occc32)CN[C@H]2CCCC[C@@H]21   0.0
NN[C@@]1(NC[C@@H]2CCc3occc32)CN[C@@H]2CCCC[C@@H]21  3.7
NN[C@@]1(NC[C@@H]2CCc3occc32)CN[C@H]2CCCC[C@H]21    4.5
NN[C@@]1(NC[C@H]2CCc3occc32)CN[C@@H]2CCCC[C@@H]21   6.7

C7H12O2S:

isomer                  relative enthalpy (kJ/mol)
CCCSC(=O)CC(C)=O        0.0
CSCC(=O)CCC(C)=O        16.1
C=CCCSCCC(=O)O          29.8
O=C(O)[C@@H](CS)C1CCC1  34.1
CCC(=S)OCCC(C)=O        49.1
C=CC/C=C\OC[S@@](C)=O   259.2

C13H20N4O:

isomer                                      relative enthalpy (kJ/mol)
C[C@@H]1C[C@@H](/C=N\c2ccnnn2)CCC[C@H]1CO   0.0
C[C@@H]1C[C@@H](/C=N/c2ccnnn2)CCC[C@H]1CO   0.6
C[C@@H]1C[C@H](/C=N/c2ccnnn2)CCC[C@@H]1CO   3.5
C[C@@H]1C[C@@H](/C=N\c2ccnnn2)CCC[C@@H]1CO  6.3